Calculated conformers (gas phase, atoms numbered as in the SMILES, hydrogens last, ±0.4 kJ/mol):

**O=C(O)C[C@@H](c1nsnc1O)[C@]1(C(=O)O)CCC[C@@H]2NCN[C@@H]21**

| conformer | shape | energy above the lowest (kJ/mol) |
| --- | --- | --- |
| 1 | O1-C2-O3-H24 0°; O1-C2-C4-C5 10°; C2-C4-C5-C6 62°; C4-C5-C6-N7 46°; N9-C10-O11-H28 163°; C5 on C12 equatorial; C13 on C12 axial; N20 on C19 equatorial; N22 on C23 axial; hydrogen bond O11-H···O14 1.92 Å | 0.00 |
| 2 | O1-C2-O3-H24 -1°; O1-C2-C4-C5 88°; C2-C4-C5-C6 94°; C4-C5-C6-N7 43°; N9-C10-O11-H28 -1°; C5 on C12 equatorial; C13 on C12 axial; N20 on C19 equatorial; N22 on C23 axial | 3.00 |
| 3 | O1-C2-O3-H24 0°; O1-C2-C4-C5 -151°; C2-C4-C5-C6 53°; C4-C5-C6-N7 39°; N9-C10-O11-H28 -2°; C5 on C12 equatorial; C13 on C12 axial; N20 on C19 equatorial; N22 on C23 axial | 7.00 |
| 4 | O1-C2-O3-H24 1°; O1-C2-C4-C5 46°; C2-C4-C5-C6 65°; C4-C5-C6-N7 -136°; N9-C10-O11-H28 3°; C5 on C12 equatorial; C13 on C12 axial; N20 on C19 equatorial; N22 on C23 axial | 8.30 |
| 5 | O1-C2-O3-H24 0°; O1-C2-C4-C5 -133°; C2-C4-C5-C6 63°; C4-C5-C6-N7 42°; N9-C10-O11-H28 -1°; C5 on C12 equatorial; C13 on C12 axial; N20 on C19 equatorial; N22 on C23 axial | 11.44 |

**O=C(O)C[C@@]1(C(F)(F)F)C[C@@H]2S[C@@H]2O1**

| conformer | shape | energy above the lowest (kJ/mol) |
| --- | --- | --- |
| 1 | O1-C2-O3-H15 0°; O1-C2-C4-C5 12°; C2-C4-C5-C6 177°; C4-C5-C6-F7 -57° | 0.00 |
| 2 | O1-C2-O3-H15 2°; O1-C2-C4-C5 -65°; C2-C4-C5-C6 -66°; C4-C5-C6-F7 -176° | 9.99 |
| 3 | O1-C2-O3-H15 -2°; O1-C2-C4-C5 118°; C2-C4-C5-C6 -58°; C4-C5-C6-F7 65° | 14.85 |

**O=C(O)C[C@@]1(F)CCO[C@H]1[N+](=O)[O-]**

| conformer | shape | energy above the lowest (kJ/mol) |
| --- | --- | --- |
| 1 | O1-C2-O3-H14 -1°; O1-C2-C4-C5 -38°; C2-C4-C5-F6 -60°; O9-C10-N11-O12 -150° | 0.00 |
| 2 | O1-C2-O3-H14 1°; O1-C2-C4-C5 6°; C2-C4-C5-F6 59°; O9-C10-N11-O12 -155° | 0.90 |
| 3 | O1-C2-O3-H14 0°; O1-C2-C4-C5 117°; C2-C4-C5-F6 -53°; O9-C10-N11-O12 -149° | 4.41 |
| 4 | O1-C2-O3-H14 0°; O1-C2-C4-C5 -143°; C2-C4-C5-F6 45°; O9-C10-N11-O12 34° | 6.85 |
| 5 | O1-C2-O3-H14 -2°; O1-C2-C4-C5 61°; C2-C4-C5-F6 -164°; O9-C10-N11-O12 43° | 10.82 |